Calculated tautomers (isolated molecules, 298.15 K, ±0.7 kcal/mol)

{"tautomer_a": "CCc1cccc(C(=O)OC=CO)c1", "tautomer_b": "CCc1cccc(C(=O)OCC=O)c1", "delta_h_a_to_b_kcal_per_mol": -6.6, "delta_g_a_to_b_kcal_per_mol": -6.7}
{"tautomer_a": "C=C(O)NCOC(=O)c1cccc(CC)c1", "tautomer_b": "CCc1cccc(C(=O)OCNC(C)=O)c1", "delta_h_a_to_b_kcal_per_mol": -25.6, "delta_g_a_to_b_kcal_per_mol": -26.4}
{"tautomer_a": "CCc1cccc(C(=O)OCN=C(C)O)c1", "tautomer_b": "CCc1cccc(C(=O)OCNC(C)=O)c1", "delta_h_a_to_b_kcal_per_mol": -13.0, "delta_g_a_to_b_kcal_per_mol": -14.2}
{"tautomer_a": "CN(C)COC(=O)c1cccc(C(=N)O)c1", "tautomer_b": "CN(C)COC(=O)c1cccc(C(N)=O)c1", "delta_h_a_to_b_kcal_per_mol": -11.9, "delta_g_a_to_b_kcal_per_mol": -12.2}
{"tautomer_a": "CN(C)c1cccc(C(=O)OC=C(O)O)c1", "tautomer_b": "CN(C)c1cccc(C(=O)OCC(=O)O)c1", "delta_h_a_to_b_kcal_per_mol": -24.1, "delta_g_a_to_b_kcal_per_mol": -24.4}